Calculated enthalpies of homolysis (isolated molecules, 298.15 K, ±0.4 kcal/mol)

**CO[SiH2]C#N**

bond: radicals formed | enthalpy of homolysis (kcal/mol)
Si-H: CO[SiH]C#N + [H] (hydrogen atom) | 93.3
C-O: [CH3] (methyl radical) + N#C[SiH2][O] | 96.7
C-H: [CH2]O[SiH2]C#N + [H] (hydrogen atom) | 98.1
O-Si: C[O] (methoxy radical) + N#C[SiH2] | 114.5
C-Si: CO[SiH2] + [C]#N | 124.3

**C#CCC(=O)C=CCC**

C-C: C#C[CH2] + CCC=C[C]=O | 70.7
C-C: C#CCC(=O)C=C[CH2] + [CH3] (methyl radical) | 72.2
C-H: C#CCC(=O)C=C[CH]C + [H] (hydrogen atom) | 81.5
C-H: C#C[CH]C(=O)C=CCC + [H] (hydrogen atom) | 83.7
C-C: C#CC[C]=O + [CH]=CCC | 98.4
C-C: [CH]=CC(=O)CC#C + [CH2]C (ethyl radical) | 101.7
C-H: C#CCC(=O)C=CC[CH2] + [H] (hydrogen atom) | 102.1
C-H: C#CCC(=O)C=[C]CC + [H] (hydrogen atom) | 108.1
C-H: C#CCC(=O)[C]=CCC + [H] (hydrogen atom) | 109.2
C-C: [C]#C + [CH2]C(=O)C=CCC | 117.8
C-H: [C]#CCC(=O)C=CCC + [H] (hydrogen atom) | 133.5

**CC#C[SiH2]C**

C-Si: CC#C[SiH2] + [CH3] (methyl radical) | 89.2
C-H: [CH2]C#C[SiH2]C + [H] (hydrogen atom) | 90.5
Si-H: CC#C[SiH]C + [H] (hydrogen atom) | 92.0
C-H: [CH2][SiH2]C#CC + [H] (hydrogen atom) | 101.8
C-C: [CH3] (methyl radical) + [C]#C[SiH2]C | 124.8
C-Si: [C]#CC + C[SiH2] | 130.0

**Cc1ccc(NN)cc1**

N-N: Cc1ccc([NH])cc1 + [NH2] (amino radical) | 53.0
N-H: Cc1ccc([N]N)cc1 + [H] (hydrogen atom) | 75.2
N-H: Cc1ccc(N[NH])cc1 + [H] (hydrogen atom) | 79.8
C-N: Cc1cc[c]cc1 + [NH]N | 83.8
C-H: [CH2]c1ccc(NN)cc1 + [H] (hydrogen atom) | 88.4
C-C: [CH3] (methyl radical) + NNc1cc[c]cc1 | 103.7
C-H: Cc1[c]cc(NN)cc1 + [H] (hydrogen atom) | 112.3
C-H: Cc1c[c]c(NN)cc1 + [H] (hydrogen atom) | 112.6

**OC1CCCCCCN1**

C-H: O[C]1CCCCCCN1 + [H] (hydrogen atom) | 91.5
C-H: OC1CCCCC[CH]N1 + [H] (hydrogen atom) | 91.8
N-H: OC1CCCCCC[N]1 + [H] (hydrogen atom) | 91.8
C-O: [OH] (hydroxyl radical) + [CH]1CCCCCCN1 | 92.1
C-H: OC1CC[CH]CCCN1 + [H] (hydrogen atom) | 94.2
C-H: OC1CCCC[CH]CN1 + [H] (hydrogen atom) | 94.8
C-H: OC1CCC[CH]CCN1 + [H] (hydrogen atom) | 96.1
C-H: OC1C[CH]CCCCN1 + [H] (hydrogen atom) | 96.2
C-H: OC1[CH]CCCCCN1 + [H] (hydrogen atom) | 97.9
O-H: [O]C1CCCCCCN1 + [H] (hydrogen atom) | 104.9

**CCCC#CCC#N**

C-C: [CH2]C (ethyl radical) + [CH2]C#CCC#N | 78.9
C-H: CCCC#C[CH]C#N + [H] (hydrogen atom) | 83.1
C-H: CC[CH]C#CCC#N + [H] (hydrogen atom) | 89.7
C-C: [CH3] (methyl radical) + [CH2]CC#CCC#N | 90.9
C-H: C[CH]CC#CCC#N + [H] (hydrogen atom) | 100.0
C-H: [CH2]CCC#CCC#N + [H] (hydrogen atom) | 101.8
C-C: [CH2]C#CCCC + [C]#N | 105.8
C-C: [C]#CCCC + [CH2]C#N | 114.1
C-C: [CH2]CC + [C]#CCC#N | 126.6

**Sc1ccc(Cl)o1**

S-H: [S]c1ccc(Cl)o1 + [H] (hydrogen atom) | 72.2
C-S: [SH] (sulfanyl radical) + Clc1cc[c]o1 | 95.4
C-Cl: Sc1cc[c]o1 + [Cl] (chlorine atom) | 100.6
C-H: Sc1[c]cc(Cl)o1 + [H] (hydrogen atom) | 120.3
C-H: Sc1c[c]c(Cl)o1 + [H] (hydrogen atom) | 121.1

**FC1COC(S)C1**

C-S: FC1C[CH]OC1 + [SH] (sulfanyl radical) | 71.7
S-H: FC1COC([S])C1 + [H] (hydrogen atom) | 88.3
C-H: FC1CO[C](S)C1 + [H] (hydrogen atom) | 92.8
C-H: FC1[CH]OC(S)C1 + [H] (hydrogen atom) | 93.7
C-H: FC1[CH]C(S)OC1 + [H] (hydrogen atom) | 99.1
C-H: F[C]1COC(S)C1 + [H] (hydrogen atom) | 100.8
C-F: [F] (fluorine atom) + SC1C[CH]CO1 | 112.3